Tautomers, computed (isolated molecules, 298.15 K, from a machine-learned potential, ±0.011 eV)

tautomer A: tautomer B; ΔH (A to B) (eV); ΔG (A to B) (eV)
- NC(O)=CF: N=C(O)CF; -0.633; -0.621
- NC(=O)CF: N=C(O)CF; 0.533; 0.553
- NC(O)=CO: N=C(O)CO; -0.518; -0.512
- NC(O)C=O: N=C(O)CO; -0.194; -0.189
- NC(=O)CO: N=C(O)CO; 0.559; 0.589
- NC(O)=COC(F)(F)F: N=C(O)COC(F)(F)F; -0.499; -0.489
- NC(=O)COC(F)(F)F: N=C(O)COC(F)(F)F; 0.530; 0.550
- NC(=O)C[SiH3]: N=C(O)C[SiH3]; 0.491; 0.506
- NC(O)=C[SiH3]: N=C(O)C[SiH3]; -0.313; -0.322
- CC(C)C=C(O)Br: CC(C)CC(=O)Br; -0.863; -0.823
- N#CC=C(O)Br: N#CCC(=O)Br; -0.521; -0.546
- OC(Br)=CC(F)(F)F: O=C(Br)CC(F)(F)F; -0.773; -0.786